## Computed effects of one substituent (gas phase, 298.15 K, ±0.5 kcal/mol)

### Bond dissociation enthalpy

substituent: molecule; product; bond dissociation enthalpy (kcal/mol)
- acetyl: CC(=O)C(C)CCC1CC1; [CH2]C(C)C(C)=O + [CH2]C1CC1; 87.4
- azido: CC(CCC1CC1)N=[N+]=[N-]; [CH2]C(C)N=[N+]=[N-] + [CH2]C1CC1; 88.0
- acetoxy: CC(=O)OC(C)CCC1CC1; [CH2]C(C)OC(C)=O + [CH2]C1CC1; 88.0
- isopropyl: CC(C)C(C)CCC1CC1; [CH2]C(C)C(C)C + [CH2]C1CC1; 85.5
- tert-butyl: CC(CCC1CC1)C(C)(C)C; [CH2]C(C)C(C)(C)C + [CH2]C1CC1; 85.0
- hydroxy: CC(O)CCC1CC1; [CH2]C(C)O + [CH2]C1CC1; 87.0
- ethyl: CCC(C)CCC1CC1; [CH2]C(C)CC + [CH2]C1CC1; 85.7
- carbamoyl: CC(CCC1CC1)C(N)=O; [CH2]C(C)C(N)=O + [CH2]C1CC1; 87.5

### Deprotonation enthalpy

substituent: molecule; product; deprotonation enthalpy (kcal/mol)
- carboxy: CC(CCC(=O)O)c1ccccc1; CC(C[CH-]C(=O)O)c1ccccc1; 365.3
- carbamoyl: CC(CCC(N)=O)c1ccccc1; CC(C[CH-]C(N)=O)c1ccccc1; 370.8
- methylsulfonyl: CC(CCS(C)(=O)=O)c1ccccc1; CC(C[CH-]S(C)(=O)=O)c1ccccc1; 365.6
- cyano: CC(CCC#N)c1ccccc1; CC(C[CH-]C#N)c1ccccc1; 371.9
- nitro: CC(CC[N+](=O)[O-])c1ccccc1; CC(C[CH-][N+](=O)[O-])c1ccccc1; 352.5
- formyl: CC(CCC=O)c1ccccc1; CC(C[CH-]C=O)c1ccccc1; 359.9
- acetyl: CC(=O)CCC(C)c1ccccc1; CC(=O)[CH-]CC(C)c1ccccc1; 362.4
- methoxycarbonyl: COC(=O)CCC(C)c1ccccc1; COC(=O)[CH-]CC(C)c1ccccc1; 367.8

substituent: molecule; product; deprotonation enthalpy (kcal/mol)
- nitro: N#Cc1ccc([N+](=O)[O-])[nH]1; N#Cc1ccc([N+](=O)[O-])[n-]1; 318.5
- cyano: N#Cc1ccc(C#N)[nH]1; N#Cc1ccc(C#N)[n-]1; 320.3
- formyl: N#Cc1ccc(C=O)[nH]1; N#Cc1ccc(C=O)[n-]1; 326.3
- benzyl: N#Cc1ccc(Cc2ccccc2)[nH]1; N#Cc1ccc(Cc2ccccc2)[n-]1; 336.3
- ethyl: CCc1ccc(C#N)[nH]1; CCc1ccc(C#N)[n-]1; 338.8
- hydroxy: N#Cc1ccc(O)[nH]1; N#Cc1ccc(O)[n-]1; 332.5
- methylthio: CSc1ccc(C#N)[nH]1; CSc1ccc(C#N)[n-]1; 334.0
- H: N#Cc1ccc[nH]1; N#Cc1ccc[n-]1; 338.8